## Reaction enthalpies from bond strengths, calculated (isolated molecules, 298.15 K, bond dissociation enthalpies in kJ/mol, machine-learned potential, ±2 kJ/mol)

CCc1cc(C(C)C)n[nH]1 + S (hydrogen sulfide) -> CC(C)S + CCc1ccn[nH]1
Broken: C-C in CCc1cc(C(C)C)n[nH]1 446, S-H in S (hydrogen sulfide) 380
Formed: C-S in CC(C)S 308, C-H in CCc1ccn[nH]1 490
ΔH = 826 - 798 = 28 kJ/mol